Vibrations of CP(C)(=O)c1ccc(C(F)(F)F)cc1, C9H10F3OP (computed, gas phase, harmonic)

Vibrational wavenumbers, cm⁻¹: 5, 44, 58, 111, 138, 183, 192, 202, 216, 245, 249, 328, 334, 380, 402, 415, 419, 490, 511, 585, 607, 640, 695, 729, 744, 746, 797, 842, 854, 870, 883, 915, 952, 981, 1010, 1038, 1086, 1124, 1144, 1182, 1207, 1210, 1254, 1317, 1325, 1336, 1341, 1357, 1426, 1452, 1460, 1463, 1475, 1543, 1616, 1660, 3044, 3046, 3136, 3140, 3145, 3146, 3175, 3196, 3210, 3213
Zero-point energy: 110.4 kcal/mol
Entropy at 298.15 K (vibrations below 60 cm^-1 counted as 60): 493.5 J/(mol K)
Rotational constants (GHz): 1.643, 0.268, 0.256